Isomers (calculated, gas phase, 298.15 K):

C5H5N3O3 (±0.02 eV)

isomer	relative enthalpy (eV)
[N-]=[N+]=NC(=O)CC(=O)CC=O	0.000
O=[N+]([O-])c1cnc(CO)cn1	1.463
O=[N+]([O-])c1ncc(CO)cn1	1.485

C4H6FNO (±0.007 eV)

isomer	relative enthalpy (eV)
F[N@]1C[C@H]1[C@H]1CO1	0.000
F[N@]1C[C@H]1[C@@H]1CO1	0.012
F[N@]1C[C@@H]1[C@@H]1CO1	0.054
F[N@]1C[C@@H]1[C@H]1CO1	0.099

C10H16O (±0.009 eV)

isomer	relative enthalpy (eV)
O/C(=C\C1CC1)CC1CCC1	0.000
O/C(=C/C1CC1)CC1CCC1	0.098

C10H11F2N (±0.01 eV)

isomer	relative enthalpy (eV)
CN(/C=C/F)Cc1ccc(F)cc1	0.000
CN(/C=C\F)Cc1ccc(F)cc1	0.035